# Computed enthalpies of isomers (gas phase, 298.15 K, ±1 kJ/mol)

## C10H16O2

{"isomer": "CC(C)[C@H]1CC[C@H]([C@@H]2CO2)C1=O", "enthalpy_above_the_lowest_of_these_kj_per_mol": 0.0}
{"isomer": "CC(C)[C@H]1CC[C@@H]([C@@H]2CO2)C1=O", "enthalpy_above_the_lowest_of_these_kj_per_mol": 0.2}
{"isomer": "CC(C)[C@H]1CC[C@H]([C@H]2CO2)C1=O", "enthalpy_above_the_lowest_of_these_kj_per_mol": 0.7}
{"isomer": "CC(C)[C@H]1CC[C@@H]([C@H]2CO2)C1=O", "enthalpy_above_the_lowest_of_these_kj_per_mol": 2.0}

## C9H16S

{"isomer": "C=CC[C@@H]1CC[C@@H](S)CC1", "enthalpy_above_the_lowest_of_these_kj_per_mol": 0.0}
{"isomer": "C=CC[C@@H]1CC[C@H](S)CC1", "enthalpy_above_the_lowest_of_these_kj_per_mol": 5.1}

## C15H26N4O2S

{"isomer": "CC(=O)N[C@H]1C[C@H](NCc2ncon2)SCC[C@H]1C(C)(C)C", "enthalpy_above_the_lowest_of_these_kj_per_mol": 0.0}
{"isomer": "CC(=O)N[C@H]1C[C@H](NCc2ncon2)SCC[C@@H]1C(C)(C)C", "enthalpy_above_the_lowest_of_these_kj_per_mol": 10.6}
{"isomer": "CC(=O)N[C@H]1C[C@@H](NCc2ncon2)SCC[C@H]1C(C)(C)C", "enthalpy_above_the_lowest_of_these_kj_per_mol": 19.5}
{"isomer": "CC(=O)N[C@H]1C[C@@H](NCc2ncon2)SCC[C@@H]1C(C)(C)C", "enthalpy_above_the_lowest_of_these_kj_per_mol": 22.4}

## C12H14O2

{"isomer": "O=C(/C=C/C1CCC1)Cc1ccco1", "enthalpy_above_the_lowest_of_these_kj_per_mol": 0.0}
{"isomer": "O=C(/C=C\\C1CCC1)Cc1ccco1", "enthalpy_above_the_lowest_of_these_kj_per_mol": 7.3}

## C14H18F2N2O3

{"isomer": "O=C(O[C@H]1C[C@]2(CCCO)[C@@H](F)CC[C@H]12)c1cc(F)n[nH]1", "enthalpy_above_the_lowest_of_these_kj_per_mol": 0.0}
{"isomer": "O=C(O[C@H]1C[C@]2(CCCO)[C@H](F)CC[C@H]12)c1cc(F)n[nH]1", "enthalpy_above_the_lowest_of_these_kj_per_mol": 7.3}

## C8H12ClN

{"isomer": "NC[C@@H]1C=C[C@H](CCl)C=C1", "enthalpy_above_the_lowest_of_these_kj_per_mol": 0.0}
{"isomer": "NC[C@@H]1C=C[C@@H](CCl)C=C1", "enthalpy_above_the_lowest_of_these_kj_per_mol": 0.9}

## C17H26N2O

{"isomer": "CCc1ccnc(O[C@H]2CCC[C@H]3CCCCC[C@@H]32)n1", "enthalpy_above_the_lowest_of_these_kj_per_mol": 0.0}
{"isomer": "CCc1ccnc(O[C@H]2CCC[C@H]3CCCCC[C@H]32)n1", "enthalpy_above_the_lowest_of_these_kj_per_mol": 6.9}
{"isomer": "CCc1ccnc(O[C@H]2CCC[C@@H]3CCCCC[C@H]32)n1", "enthalpy_above_the_lowest_of_these_kj_per_mol": 13.3}
{"isomer": "CCc1ccnc(O[C@H]2CCC[C@@H]3CCCCC[C@@H]32)n1", "enthalpy_above_the_lowest_of_these_kj_per_mol": 14.2}

## C12H15N

{"isomer": "Cc1ccc(/C=N/CC2CC2)cc1", "enthalpy_above_the_lowest_of_these_kj_per_mol": 0.0}
{"isomer": "Cc1ccc(/C=N\\CC2CC2)cc1", "enthalpy_above_the_lowest_of_these_kj_per_mol": 24.7}